# Calculated electron affinities of radicals (isolated molecules, 298.15 K, from a machine-learned potential, ±2 kJ/mol)

radical	anion	electron affinity (kJ/mol)
CSC[C](N)S(C)(=O)=O	CSC[C-](N)S(C)(=O)=O	150
[CH2]S(=O)(=O)C(N)CSC	[CH2-]S(=O)(=O)C(N)CSC	245